Computed electron affinities of radicals (gas phase, 298.15 K, ±3 kJ/mol)

| radical | anion | electron affinity (kJ/mol) |
| --- | --- | --- |
| CCc1ccc2cccc(C([O])=O)c2c1 | CCc1ccc2cccc(C(=O)[O-])c2c1 | 350 |
| [CH2]C(=O)c1cccc2ccc(CC)cc12 | [CH2-]C(=O)c1cccc2ccc(CC)cc12 | 210 |
| CCc1ccc2cccc(C([NH])=O)c2c1 | CCc1ccc2cccc(C([NH-])=O)c2c1 | 297 |